**Calculated conformers (isolated molecules, atoms numbered as in the SMILES, hydrogens last, from a machine-learned potential, ±0.004 eV)**

Cc1nc(C(=O)[C@@H]2CC[C@H](C(F)(F)F)CC[C@H](C#N)C2)n[nH]1:

| conformer | shape | ΔE (eV) |
| --- | --- | --- |
| 1 | N3-C4-C5-O6 -174°; C4-C5-C7-C8 -167°; C9-C10-C11-F12 -64° | 0.000 |
| 2 | N3-C4-C5-O6 5°; C4-C5-C7-C8 -164°; C9-C10-C11-F12 176° | 0.020 |
| 3 | N3-C4-C5-O6 173°; C4-C5-C7-C8 -77°; C9-C10-C11-F12 -65° | 0.047 |
| 4 | N3-C4-C5-O6 -175°; C4-C5-C7-C8 -157°; C9-C10-C11-F12 -63° | 0.082 |
| 5 | N3-C4-C5-O6 5°; C4-C5-C7-C8 -152°; C9-C10-C11-F12 57° | 0.088 |

O[C@@H]1[C@@H]2CS[C@H]2C[C@@H]1C#C[C@@H]1CCCS1:

| conformer | shape | ΔE (eV) |
| --- | --- | --- |
| 1 | H16-O1-C2-C3 155° | 0.000 |
| 2 | H16-O1-C2-C3 155° | 0.000 |
| 3 | H16-O1-C2-C3 148° | 0.027 |
| 4 | H16-O1-C2-C3 149° | 0.037 |
| 5 | H16-O1-C2-C3 148° | 0.039 |

O[C@@H]1[C@@H]2CS[C@H]2C[C@@H]1C#C[C@H]1CCCS1:

| conformer | shape | ΔE (eV) |
| --- | --- | --- |
| 1 | H16-O1-C2-C3 154° | 0.000 |
| 2 | H16-O1-C2-C3 154° | 0.019 |
| 3 | H16-O1-C2-C3 148° | 0.029 |
| 4 | H16-O1-C2-C3 141° | 0.031 |

O[C@@H]1[C@H]2CS[C@@H]2C[C@@H]1C#C[C@@H]1CCCS1:

| conformer | shape | ΔE (eV) |
| --- | --- | --- |
| 1 | H16-O1-C2-C3 76° | 0.000 |
| 2 | H16-O1-C2-C3 76° | 0.025 |
| 3 | H16-O1-C2-C3 87° | 0.052 |
| 4 | H16-O1-C2-C3 85° | 0.058 |

O[C@@H]1[C@H]2CS[C@@H]2C[C@H]1C#C[C@@H]1CCCS1:

| conformer | shape | ΔE (eV) |
| --- | --- | --- |
| 1 | H16-O1-C2-C3 -173° | 0.000 |
| 2 | H16-O1-C2-C3 -175° | 0.011 |
| 3 | H16-O1-C2-C3 -177° | 0.018 |
| 4 | H16-O1-C2-C3 -77° | 0.033 |
| 5 | H16-O1-C2-C3 -81° | 0.035 |

C#C[C@@H](NC)OC(=O)[C@@]1(Cl)COC[C@@H](C)C1:

| conformer | shape | ΔE (eV) |
| --- | --- | --- |
| 1 | C2-C3-N4-C5 62°; C2-C3-O6-C7 166°; C3-O6-C7-O8 -5°; O6-C7-C9-Cl10 -79°; C7 on C9 equatorial; Cl10 on C9 axial; C15 on C14 equatorial | 0.000 |
| 2 | C2-C3-N4-C5 -180°; C2-C3-O6-C7 93°; C3-O6-C7-O8 -3°; O6-C7-C9-Cl10 -70°; C7 on C9 equatorial; Cl10 on C9 axial; C15 on C14 equatorial | 0.043 |
| 3 | C2-C3-N4-C5 -180°; C2-C3-O6-C7 136°; C3-O6-C7-O8 2°; O6-C7-C9-Cl10 76°; C7 on C9 equatorial; Cl10 on C9 axial; C15 on C14 equatorial | 0.074 |
| 4 | C2-C3-N4-C5 -179°; C2-C3-O6-C7 80°; C3-O6-C7-O8 3°; O6-C7-C9-Cl10 70°; C7 on C9 equatorial; Cl10 on C9 axial; C15 on C14 equatorial | 0.080 |
| 5 | C2-C3-N4-C5 -69°; C2-C3-O6-C7 83°; C3-O6-C7-O8 0°; O6-C7-C9-Cl10 -71°; C7 on C9 equatorial; Cl10 on C9 axial; C15 on C14 equatorial | 0.194 |